Calculated isomers (gas phase, 298.15 K)

C9H18FNO (±0.01 eV):

{"isomer": "CN[C@]1(O)CCCC[C@H](F)CC1", "delta_h_relative_to_the_lowest_isomer_listed_ev": 0.019}
{"isomer": "CN[C@]1(O)CCCC[C@@H](F)CC1", "delta_h_relative_to_the_lowest_isomer_listed_ev": 0.000}

C15H24N3O4PS (±0.04 eV):

{"isomer": "COCN1CCC[C@H]1SC[C@@](O)(C(=O)OP(C)C)c1cccnn1", "delta_h_relative_to_the_lowest_isomer_listed_ev": 1.346}
{"isomer": "CC(=O)N[C@H]1C[C@H](Oc2cnccn2)[C@@H](P(C)C)[C@H](S(C)(=O)=O)C1", "delta_h_relative_to_the_lowest_isomer_listed_ev": 0.241}
{"isomer": "Cc1c(C(N)=O)cc(C(N)=O)c([P@](C)[C@@H](N(C)C)S(C)(=O)=O)c1C", "delta_h_relative_to_the_lowest_isomer_listed_ev": 0.000}

C16H23NOS3 (±0.013 eV):

{"isomer": "C=Cc1csc(C(C)(C)C)c1O[C@H](C)N[C@H]1CS[C@@H]2S[C@@H]21", "delta_h_relative_to_the_lowest_isomer_listed_ev": 0.027}
{"isomer": "C=Cc1csc(C(C)(C)C)c1O[C@H](C)N[C@@H]1CS[C@H]2S[C@H]21", "delta_h_relative_to_the_lowest_isomer_listed_ev": 0.000}

C6H9N3 (±0.008 eV):

{"isomer": "N#CC/N=C\\C=C/CN", "delta_h_relative_to_the_lowest_isomer_listed_ev": 0.232}
{"isomer": "N#CC/N=C/C=C\\CN", "delta_h_relative_to_the_lowest_isomer_listed_ev": 0.109}
{"isomer": "N#CC/N=C\\C=C\\CN", "delta_h_relative_to_the_lowest_isomer_listed_ev": 0.086}
{"isomer": "N#CC/N=C/C=C/CN", "delta_h_relative_to_the_lowest_isomer_listed_ev": 0.000}